**Enthalpies of isomers of C10H10N2O2 (calculated, gas phase, 298.15 K, from a machine-learned potential, ±1 kJ/mol)**

| isomer | relative enthalpy (kJ/mol) |
| --- | --- |
| O=C[C@H]1C[C@H]1NC(=O)c1cccnc1 | 0.0 |
| O=C[C@H]1C[C@@H]1NC(=O)c1cccnc1 | 3.5 |